Calculated heats of reaction (gas phase, 298.15 K, ±0.019 to 0.05 eV)

reaction: type, reaction enthalpy (eV)
COC(=O)C1CCC1O -> COC(=O)C1CCC1=O + hydrogen ([H][H]): reverse of the hydrogenation of the C=O bond, 0.649
ethane (CC) + CN=CCSC -> CCN=CCSC + methane (C): reverse of the exchange of groups with methane, -0.194
C#Cc1ccc(-c2cccc([N+](=O)[O-])c2)cc1 + water (O) -> C#Cc1ccc(-c2ccccc2)cc1 + nitric acid (O[N+](=O)[O-]): reverse of the nitration of the aromatic ring with nitric acid, 1.316
C=C(C)CCl + water (O) -> CC(CO)CCl: reverse of the loss of water, -0.340
O=C(c1nc[nH]c1[N+](=O)[O-])N(COc1ccccc1)c1nnc[nH]1 + water (O) -> O=C(c1c[nH]cn1)N(COc1ccccc1)c1nnc[nH]1 + nitric acid (O[N+](=O)[O-]): reverse of the nitration of the aromatic ring with nitric acid, 1.015
aminoacetylene (C#CN) + O=C(O)c1nc(Br)no1 -> C#CNC(=O)c1nc(Br)no1 + water (O): reverse of the hydrolysis of the C(=O)-N bond, -0.194